Calculated dissociation curves of OB(O)[C@@H](O)Cl and CC=O, H···O (gas phase, molecules kept rigid in the shapes that they have in contact, zero with the same shapes far apart, ±0.4 kJ/mol):

distance (Å)  interaction energy (kJ/mol)
1.40          -8.6
1.60          -31.8
1.80          -36.7
2.00          -34.1
2.20          -29.2
2.50          -21.6
2.80          -15.5
3.30          -8.9
3.80          -5.3
4.80          -2.2
5.80          -1.0
7.80          -0.4